## Tautomeric equilibria, calculated (gas phase, 298.15 K, from a machine-learned potential, ±0.6 kcal/mol)

| tautomer A | tautomer B | ΔH (A to B) (kcal/mol) | ΔG (A to B) (kcal/mol) |
| --- | --- | --- | --- |
| NCc1nc2cc(C=O)ccc2[nH]1 | NCc1nc2ccc(C=O)cc2[nH]1 | 0.0 | -0.1 |
| NCC1=NC2=CC(C=O)C=CC2=N1 | NCc1nc2ccc(C=O)cc2[nH]1 | -39.2 | -38.4 |
| NCC1=Nc2cc(=CO)ccc2=N1 | NCc1nc2ccc(C=O)cc2[nH]1 | -31.7 | -31.6 |